Computed conformers (isolated molecules, atoms numbered as in the SMILES, hydrogens last, ±0.1 kcal/mol)

**COC(=O)c1nc(SC)ncc1CC#N**

| conformer | shape | relative energy (kcal/mol) |
| --- | --- | --- |
| 1 | C1-O2-C3-O4 0°; O2-C3-C5-N6 0°; N6-C7-S8-C9 0°; C11-C12-C13-C14 0° | 0.00 |
| 2 | C1-O2-C3-O4 0°; O2-C3-C5-N6 0°; N6-C7-S8-C9 180°; C11-C12-C13-C14 0° | 0.08 |
| 3 | C1-O2-C3-O4 -1°; O2-C3-C5-N6 34°; N6-C7-S8-C9 -1°; C11-C12-C13-C14 -116° | 0.41 |
| 4 | C1-O2-C3-O4 -1°; O2-C3-C5-N6 37°; N6-C7-S8-C9 -179°; C11-C12-C13-C14 -117° | 0.67 |

**C=C[C@H](O)C(=O)OCC(=O)OC**

| conformer | shape | relative energy (kcal/mol) |
| --- | --- | --- |
| 1 | C1-C2-C3-O4 4°; C2-C3-O4-H17 -125°; C2-C3-C5-O6 124°; C3-C5-O7-C8 -174°; C5-O7-C8-C9 74°; hydrogen bond O4-H···O6 2.05 Å | 0.00 |
| 2 | C1-C2-C3-O4 2°; C2-C3-O4-H17 -109°; C2-C3-C5-O6 113°; C3-C5-O7-C8 174°; C5-O7-C8-C9 -69°; hydrogen bond O4-H···O6 2.08 Å | 0.50 |
| 3 | C1-C2-C3-O4 -120°; C2-C3-O4-H17 -113°; C2-C3-C5-O6 113°; C3-C5-O7-C8 173°; C5-O7-C8-C9 -73°; hydrogen bond O4-H···O6 2.06 Å | 0.86 |
| 4 | C1-C2-C3-O4 -125°; C2-C3-O4-H17 -124°; C2-C3-C5-O6 118°; C3-C5-O7-C8 -175°; C5-O7-C8-C9 74°; hydrogen bond O4-H···O6 2.05 Å | 0.96 |
| 5 | C1-C2-C3-O4 -3°; C2-C3-O4-H17 -161°; C2-C3-C5-O6 -47°; C3-C5-O7-C8 171°; C5-O7-C8-C9 -73° | 2.53 |

**O=C(O)[C@H](CO)NC(F)(F)F**

| conformer | shape | relative energy (kcal/mol) |
| --- | --- | --- |
| 1 | O1-C2-O3-H12 3°; O1-C2-C4-C5 21°; C2-C4-C5-O6 -68°; C4-C5-O6-H16 67°; C2-C4-N7-C8 -138°; hydrogen bond O6-H···O1 2.14 Å | 0.00 |
| 2 | O1-C2-O3-H12 1°; O1-C2-C4-C5 128°; C2-C4-C5-O6 76°; C4-C5-O6-H16 -62°; C2-C4-N7-C8 -136°; hydrogen bond N7-H···O1 2.13 Å | 0.45 |
| 3 | O1-C2-O3-H12 179°; O1-C2-C4-C5 -45°; C2-C4-C5-O6 -74°; C4-C5-O6-H16 169°; C2-C4-N7-C8 -138°; hydrogen bond O3-H···N7 1.99 Å | 0.74 |
| 4 | O1-C2-O3-H12 -1°; O1-C2-C4-C5 -82°; C2-C4-C5-O6 174°; C4-C5-O6-H16 50°; C2-C4-N7-C8 -84° | 0.84 |

**C#Cc1nccc(OCC)c1C(=O)Nc1ncc(OC)cn1**

| conformer | shape | relative energy (kcal/mol) |
| --- | --- | --- |
| 1 | C6-C7-O8-C9 -3°; C7-O8-C9-C10 -178°; C7-C11-C12-O13 105°; C11-C12-N14-C15 0°; C12-N14-C15-N16 -5° | 0.00 |
| 2 | C6-C7-O8-C9 -9°; C7-O8-C9-C10 -76°; C7-C11-C12-O13 -71°; C11-C12-N14-C15 2°; C12-N14-C15-N16 156° | 0.59 |
| 3 | C6-C7-O8-C9 -7°; C7-O8-C9-C10 -77°; C7-C11-C12-O13 -92°; C11-C12-N14-C15 0°; C12-N14-C15-N16 179° | 0.88 |
| 4 | C6-C7-O8-C9 -5°; C7-O8-C9-C10 -79°; C7-C11-C12-O13 -88°; C11-C12-N14-C15 -2°; C12-N14-C15-N16 171° | 0.99 |
| 5 | C6-C7-O8-C9 -82°; C7-O8-C9-C10 -178°; C7-C11-C12-O13 -65°; C11-C12-N14-C15 -2°; C12-N14-C15-N16 -23° | 1.57 |

**c1cc2c(nn1)CCSCC2**

| conformer | shape | relative energy (kcal/mol) |
| --- | --- | --- |
| 1 | differs in other angles | 0.00 |
| 2 | differs in other angles | 3.36 |

**CO[C@H]1CC[C@@H](C(F)F)C[C@H]1CCC(C)C**

| conformer | shape | relative energy (kcal/mol) |
| --- | --- | --- |
| 1 | C1-O2-C3-C4 76°; C5-C6-C7-F8 -177°; C10-C11-C12-C13 178°; C11-C12-C13-C14 55°; C12-C13-C14-C15 -179°; O2 on C3 axial; C7 on C6 equatorial; C12 on C11 equatorial | 0.00 |
| 2 | C1-O2-C3-C4 75°; C5-C6-C7-F8 -177°; C10-C11-C12-C13 -59°; C11-C12-C13-C14 -54°; C12-C13-C14-C15 -58°; O2 on C3 axial; C7 on C6 equatorial; C12 on C11 equatorial | 0.40 |
| 3 | C1-O2-C3-C4 73°; C5-C6-C7-F8 -60°; C10-C11-C12-C13 -180°; C11-C12-C13-C14 169°; C12-C13-C14-C15 -174°; O2 on C3 axial; C7 on C6 equatorial; C12 on C11 equatorial | 0.52 |
| 4 | C1-O2-C3-C4 77°; C5-C6-C7-F8 -60°; C10-C11-C12-C13 -69°; C11-C12-C13-C14 180°; C12-C13-C14-C15 63°; O2 on C3 axial; C7 on C6 equatorial; C12 on C11 equatorial | 0.62 |
| 5 | C1-O2-C3-C4 73°; C5-C6-C7-F8 -177°; C10-C11-C12-C13 -178°; C11-C12-C13-C14 174°; C12-C13-C14-C15 -64°; O2 on C3 axial; C7 on C6 equatorial; C12 on C11 equatorial | 0.90 |